**Proton affinities, computed (isolated molecules, 298.15 K, machine-learned potential, ±2 kJ/mol)**

N#CC1CCC(C2CO2)CC1

{"ion_formed": "[NH+]#CC1CCC(C2CO2)CC1", "atom": "N", "proton_affinity_kj_per_mol": 809.5}
{"ion_formed": "N#CC1CCC(C2C[OH+]2)CC1", "atom": "O", "proton_affinity_kj_per_mol": 808.4}

CC(C)c1c[nH]c(Br)n1

{"ion_formed": "CC(C)c1c[nH]c(Br)[nH+]1", "atom": "N", "proton_affinity_kj_per_mol": 945.8}

OCc1cccc2ccc(Br)cc12

{"ion_formed": "[OH2+]Cc1cccc2ccc(Br)cc12", "atom": "O", "proton_affinity_kj_per_mol": 799.9}

CN(C)C1CC(C(F)(F)F)CO1

{"ion_formed": "C[NH+](C)C1CC(C(F)(F)F)CO1", "atom": "N", "proton_affinity_kj_per_mol": 940.1}

CN(C)C(N)C(=O)OCC(F)(F)F

{"ion_formed": "C[NH+](C)C(N)C(=O)OCC(F)(F)F", "atom": "N", "proton_affinity_kj_per_mol": 954.0}
{"ion_formed": "CN(C)C([NH3+])C(=O)OCC(F)(F)F", "atom": "N", "proton_affinity_kj_per_mol": 909.4}

C=CCC(O)CP(C)(C)=O

{"ion_formed": "C=CCC(O)CP(C)(C)=[OH+]", "atom": "O", "proton_affinity_kj_per_mol": 947.8}

CC(=O)NC(Nc1ccc([N+](=O)[O-])cc1)C(=O)O

{"ion_formed": "CC(=O)NC([NH2+]c1ccc([N+](=O)[O-])cc1)C(=O)O", "atom": "N", "proton_affinity_kj_per_mol": 870.8}
{"ion_formed": "CC(=[OH+])NC(Nc1ccc([N+](=O)[O-])cc1)C(=O)O", "atom": "O", "proton_affinity_kj_per_mol": 869.0}

CSCC=CC(=O)CS(C)(=O)=O

{"ion_formed": "C[SH+]CC=CC(=O)CS(C)(=O)=O", "atom": "S", "proton_affinity_kj_per_mol": 847.7}

CP(C)C1Cc2ccccc21

{"ion_formed": "C[PH+](C)C1Cc2ccccc21", "atom": "P", "proton_affinity_kj_per_mol": 970.3}

O=C(O)c1ccc2nc(C(F)(F)F)[nH]c2c1

{"ion_formed": "O=C(O)c1ccc2[nH+]c(C(F)(F)F)[nH]c2c1", "atom": "N", "proton_affinity_kj_per_mol": 893.6}
{"ion_formed": "OC(=[OH+])c1ccc2nc(C(F)(F)F)[nH]c2c1", "atom": "O", "proton_affinity_kj_per_mol": 823.4}

CSc1ncncc1F

{"ion_formed": "CSc1nc[nH+]cc1F", "atom": "N", "proton_affinity_kj_per_mol": 904.0}
{"ion_formed": "CSc1[nH+]cncc1F", "atom": "N", "proton_affinity_kj_per_mol": 877.3}
{"ion_formed": "C[SH+]c1ncncc1F", "atom": "S", "proton_affinity_kj_per_mol": 774.1}